Distorted molecules, computed positions (Å) and forces (eV/Å, ±0.009). Atoms in the order of the SMILES, hydrogens last

NCC(=O)O/N=C\c1ccc(F)cc1

Energy above the relaxed shape: 4.660 eV

atom x y z Fx Fy Fz
N1 0.429 -1.061 4.693 5.241 -3.714 8.055
C2 0.008 -0.595 3.570 -0.831 5.980 -3.855
C3 0.623 -1.009 2.386 5.817 -7.173 -5.552
O4 1.507 -2.002 2.345 -3.983 4.773 0.621
O5 0.384 -0.545 1.094 -1.468 1.349 2.156
N6 -0.656 0.598 1.162 2.319 -2.787 4.445
C7 -0.935 1.010 0.063 -0.684 0.935 -6.741
C8 -0.543 0.635 -1.432 1.758 -1.328 5.818
C9 0.425 -0.384 -1.678 -1.354 1.359 -1.248
C10 0.726 -0.609 -3.014 -5.162 7.512 -0.705
C11 0.264 0.273 -4.117 -4.570 1.695 8.552
F12 0.316 0.107 -5.358 1.221 -0.978 -3.300
C13 -0.788 1.264 -3.636 4.270 -2.903 -1.755
C14 -1.058 1.474 -2.340 -1.922 0.840 0.150
H15 0.258 -2.024 4.751 -0.765 -1.718 0.383
H16 1.539 -1.145 4.938 -3.429 1.168 -1.553
H17 0.320 0.451 3.576 -0.273 0.877 -0.293
H18 -1.026 -0.454 3.422 -1.510 -0.338 0.176
H19 -1.642 1.833 0.092 -0.130 0.082 0.097
H20 0.881 -0.948 -0.885 -0.151 -0.080 -0.140
H21 1.312 -1.245 -3.324 6.072 -6.857 -2.443
H22 -1.168 1.907 -4.312 -1.298 1.760 -2.459
H23 -1.838 2.203 -2.023 0.832 -0.453 -0.412

Bond to hydrogen, length, relaxed length, force on H away from its neighbour:
N1–H15 0.980 1.011 1.845
N1–H16 1.140 1.012 -3.759
C2–H17 1.092 1.089 0.761
C2–H18 1.054 1.089 1.411
C7–H19 1.085 1.083 0.149
C9–H20 1.075 1.075 -0.125
C10–H21 0.919 1.080 9.445
C13–H22 1.007 1.080 3.263
C14–H23 1.114 1.081 -0.996

C=C[C@H](O/C=C/N)C(=O)O

Energy above the relaxed shape: 1.031 eV

atom x y z Fx Fy Fz
C1 0.536 -1.447 -2.648 -1.783 1.063 2.184
C2 -0.525 -1.298 -1.784 4.297 0.781 -1.357
C3 -0.461 -0.486 -0.529 -0.912 -0.459 -0.291
O4 0.764 0.133 -0.342 0.256 -4.069 -2.920
C5 0.866 1.065 0.530 1.881 4.776 2.604
C6 -0.011 1.598 1.380 -2.381 -3.959 -2.255
N7 0.141 2.629 2.184 -2.205 0.855 2.495
C8 -0.834 -1.459 0.595 -2.431 -0.059 2.429
O9 -2.010 -1.715 0.929 3.572 0.445 -1.370
O10 0.236 -1.930 1.298 -2.643 -0.815 -0.050
H11 1.445 -0.886 -2.495 0.111 -0.128 0.033
H12 0.426 -2.052 -3.502 -0.028 -0.566 -0.819
H13 -1.397 -1.802 -1.973 -2.079 -1.076 -0.211
H14 -1.201 0.295 -0.593 -0.709 0.182 0.230
H15 1.823 1.585 0.435 -0.056 -0.268 -0.001
H16 -0.970 1.053 1.438 0.317 0.634 0.234
H17 0.951 3.107 2.127 2.947 1.918 -0.190
H18 -0.660 3.196 2.397 0.095 -0.154 -0.082
H19 0.976 -1.437 1.025 1.750 0.902 -0.663

Bond to hydrogen, length, relaxed length, force on H away from its neighbour:
C1–H11 1.079 1.078 0.032
C1–H12 1.052 1.080 0.993
C2–H13 1.025 1.082 2.337
C3–H14 1.078 1.093 0.605
C5–H15 1.093 1.081 -0.176
C6–H16 1.105 1.080 -0.576
N7–H17 0.942 1.009 3.518
N7–H18 1.004 1.007 -0.180
O10–H19 0.930 0.968 2.065